Effects of one substituent (calculated, isolated molecules, 298.15 K, machine-learned potential, ±2 kJ/mol):

Bond dissociation enthalpy

substituent	molecule	product	bond dissociation enthalpy (kJ/mol)
2-thienyl	c1csc(C[SiH2]C2CO2)c1	[CH2]c1cccs1 + [SiH2]C1CO1	313
methoxy	COC[SiH2]C1CO1	[CH2]OC + [SiH2]C1CO1	339
phenoxy	c1ccc(OC[SiH2]C2CO2)cc1	[CH2]Oc1ccccc1 + [SiH2]C1CO1	345
cyano	N#CC[SiH2]C1CO1	[CH2]C#N + [SiH2]C1CO1	349
fluoromethyl	FCC[SiH2]C1CO1	[CH2]CF + [SiH2]C1CO1	373
H	C[SiH2]C1CO1	[CH3] + [SiH2]C1CO1	379

substituent	molecule	product	bond dissociation enthalpy (kJ/mol)
vinyl	C=CCC(O)C[N+](=O)[O-]	C=C[CH]C(O)C[N+](=O)[O-] + [H]	363
phenyl	O=[N+]([O-])CC(O)Cc1ccccc1	O=[N+]([O-])CC(O)[CH]c1ccccc1 + [H]	376
amino	NCC(O)C[N+](=O)[O-]	N[CH]C(O)C[N+](=O)[O-] + [H]	387
mercapto	O=[N+]([O-])CC(O)CS	O=[N+]([O-])CC(O)[CH]S + [H]	394
acetamido	CC(=O)NCC(O)C[N+](=O)[O-]	CC(=O)N[CH]C(O)C[N+](=O)[O-] + [H]	400
methoxycarbonyl	COC(=O)CC(O)C[N+](=O)[O-]	COC(=O)[CH]C(O)C[N+](=O)[O-] + [H]	403
chloro	O=[N+]([O-])CC(O)CCl	O=[N+]([O-])CC(O)[CH]Cl + [H]	414
nitro	O=[N+]([O-])CC(O)C[N+](=O)[O-]	O=[N+]([O-])[CH]C(O)C[N+](=O)[O-] + [H]	416
bromo	O=[N+]([O-])CC(O)CBr	O=[N+]([O-])CC(O)[CH]Br + [H]	418
isopropyl	CC(C)CC(O)C[N+](=O)[O-]	CC(C)[CH]C(O)C[N+](=O)[O-] + [H]	420
ethyl	CCCC(O)C[N+](=O)[O-]	CC[CH]C(O)C[N+](=O)[O-] + [H]	421
H	CC(O)C[N+](=O)[O-]	[CH2]C(O)C[N+](=O)[O-] + [H]	431

Deprotonation enthalpy

substituent	molecule	product	deprotonation enthalpy (kJ/mol)
nitro	CSc1ccc([N+](=O)[O-])[nH]1	CSc1ccc([N+](=O)[O-])[n-]1	1384
methylsulfinyl	CSc1ccc(S(C)=O)[nH]1	CSc1ccc(S(C)=O)[n-]1	1411
trifluoromethyl	CSc1ccc(C(F)(F)F)[nH]1	CSc1ccc(C(F)(F)F)[n-]1	1413
bromo	CSc1ccc(Br)[nH]1	CSc1ccc(Br)[n-]1	1426
acetamido	CSc1ccc(NC(C)=O)[nH]1	CSc1ccc(NC(C)=O)[n-]1	1430
acetoxy	CSc1ccc(OC(C)=O)[nH]1	CSc1ccc(OC(C)=O)[n-]1	1433
hydroxy	CSc1ccc(O)[nH]1	CSc1ccc(O)[n-]1	1446
ethyl	CCc1ccc(SC)[nH]1	CCc1ccc(SC)[n-]1	1459
methoxy	COc1ccc(SC)[nH]1	COc1ccc(SC)[n-]1	1461
allyl	C=CCc1ccc(SC)[nH]1	C=CCc1ccc(SC)[n-]1	1467
H	CSc1ccc[nH]1	CSc1ccc[n-]1	1474
methyl	CSc1ccc(C)[nH]1	CSc1ccc(C)[n-]1	1475